Torsional profiles of C=CCc1ncccn1, calculated (gas phase, the rest relaxed at each angle, atoms numbered as in the SMILES, hydrogens last, machine-learned potential, ±0.004 eV)

C2-C3-C4-N5 angle (degrees): torsional energy (eV)
-150: 0.022
-120: 0.002
-90: 0.007
-60: 0.002
-30: 0.022
0: 0.034
30: 0.022
60: 0.002
90: 0.007
120: 0.002
150: 0.022
180: 0.034